# Vibrations (computed, gas phase, harmonic)

## Cc1ccc(CN(C)C(=O)CCCl)cc1, C12H16ClNO

Harmonic vibrations (cm^-1): 17, 23, 32, 46, 74, 79, 106, 123, 142, 166, 208, 256, 281, 329, 346, 368, 414, 430, 472, 487, 572, 604, 614, 651, 717, 748, 770, 801, 822, 848, 856, 863, 941, 968, 996, 1001, 1022, 1026, 1042, 1065, 1090, 1128, 1143, 1151, 1162, 1203, 1212, 1232, 1246, 1268, 1306, 1318, 1330, 1347, 1370, 1387, 1418, 1445, 1457, 1474, 1480, 1489, 1497, 1500, 1502, 1504, 1541, 1555, 1625, 1665, 1705, 3028, 3039, 3053, 3054, 3092, 3099, 3106, 3121, 3128, 3139, 3161, 3169, 3170, 3180, 3185, 3188
Zero-point energy: 681.8 kJ/mol
Entropy at 298.15 K (vibrations below 60 cm^-1 counted as 60): 543.1 J/(mol K)
Rotational constants (GHz): 1.122, 0.204, 0.192

## C#C/C=N/C(=O)CC#C, C7H5NO

Harmonic vibrations (cm^-1): 40, 42, 111, 127, 155, 260, 312, 330, 396, 445, 547, 610, 650, 661, 665, 682, 727, 886, 946, 972, 990, 1038, 1182, 1266, 1314, 1392, 1462, 1667, 1772, 2170, 2183, 3062, 3090, 3132, 3460, 3466
Zero-point energy: 252.5 kJ/mol
Entropy at 298.15 K (vibrations below 60 cm^-1 counted as 60): 405.4 J/(mol K)
Rotational constants (GHz): 2.490, 1.042, 0.781